# Conformers (calculated, gas phase, atoms numbered as in the SMILES, hydrogens last, machine-learned potential, ±0.4 kJ/mol)

## CC(C)(c1c[nH]cn1)c1cnc(CCc2cocn2)o1

conformer: shape | ΔE (kJ/mol)
1: C1-C2-C4-C5 7°; C1-C2-C9-C10 -108°; N11-C12-C13-C14 -120°; C12-C13-C14-C15 60°; C13-C14-C15-C16 -85° | 0.0
2: C1-C2-C4-C5 -140°; C1-C2-C9-C10 -136°; N11-C12-C13-C14 -147°; C12-C13-C14-C15 59°; C13-C14-C15-C16 -116° | 0.1
3: C1-C2-C4-C5 -127°; C1-C2-C9-C10 -119°; N11-C12-C13-C14 17°; C12-C13-C14-C15 71°; C13-C14-C15-C16 -100° | 5.2
4: C1-C2-C4-C5 -127°; C1-C2-C9-C10 -112°; N11-C12-C13-C14 13°; C12-C13-C14-C15 -177°; C13-C14-C15-C16 121° | 8.4

## CC(C)(CC#N)/C(=N/O)[C@H]1CN[C@H]2CCS[C@H]21

1: C1-C2-C4-C5 172°; C1-C2-C7-N8 112°; C7-N8-O9-H26 -174°; C2-C7-C10-C11 -4° | 0.0
2: C1-C2-C4-C5 -177°; C1-C2-C7-N8 50°; C7-N8-O9-H26 -178°; C2-C7-C10-C11 -12° | 2.0
3: C1-C2-C4-C5 -174°; C1-C2-C7-N8 -114°; C7-N8-O9-H26 179°; C2-C7-C10-C11 -8° | 4.1
4: C1-C2-C4-C5 172°; C1-C2-C7-N8 111°; C7-N8-O9-H26 -174°; C2-C7-C10-C11 -4° | 4.2
5: C1-C2-C4-C5 52°; C1-C2-C7-N8 -122°; C7-N8-O9-H26 180°; C2-C7-C10-C11 -7° | 4.4

## CC(C)(CC#N)/C(=N\O)[C@H]1CN[C@H]2CCS[C@H]21

1: C1-C2-C4-C5 -66°; C1-C2-C7-N8 -177°; C7-N8-O9-H26 -177°; C2-C7-C10-C11 149° | 0.0
2: C1-C2-C4-C5 -68°; C1-C2-C7-N8 171°; C7-N8-O9-H26 -179°; C2-C7-C10-C11 167° | 6.7
3: C1-C2-C4-C5 -59°; C1-C2-C7-N8 -63°; C7-N8-O9-H26 178°; C2-C7-C10-C11 170° | 7.4
4: C1-C2-C4-C5 58°; C1-C2-C7-N8 57°; C7-N8-O9-H26 179°; C2-C7-C10-C11 167° | 8.9
5: C1-C2-C4-C5 177°; C1-C2-C7-N8 -58°; C7-N8-O9-H26 -177°; C2-C7-C10-C11 149° | 9.7

## C#CC[C@](N)(C#N)OC(F)(F)F

1: C2-C3-C4-N5 -56°; C3-C4-N5-H16 180°; C3-C4-O8-C9 162°; C4-O8-C9-F10 157° | 0.0
2: C2-C3-C4-N5 -55°; C3-C4-N5-H16 58°; C3-C4-O8-C9 49°; C4-O8-C9-F10 162° | 2.2
3: C2-C3-C4-N5 -58°; C3-C4-N5-H16 178°; C3-C4-O8-C9 83°; C4-O8-C9-F10 -44° | 4.2
4: C2-C3-C4-N5 177°; C3-C4-N5-H16 -178°; C3-C4-O8-C9 160°; C4-O8-C9-F10 160° | 5.8
5: C2-C3-C4-N5 60°; C3-C4-N5-H16 55°; C3-C4-O8-C9 162°; C4-O8-C9-F10 38° | 7.2

17
C#CC[C@](N)(C#N)OC(F)(F)F conformer 1, 0.0 kJ/mol
C -2.251 -0.674 2.141
C -1.299 -0.027 1.790
C -0.125 0.726 1.363
C 0.525 0.096 0.123
N 0.851 -1.257 0.373
C 1.760 0.846 -0.192
N 2.724 1.448 -0.398
O -0.472 0.310 -0.923
C -0.121 0.214 -2.219
F -1.210 -0.040 -2.921
F 0.766 -0.765 -2.448
F 0.417 1.338 -2.682
H -3.101 -1.227 2.456
H -0.395 1.753 1.126
H 0.621 0.736 2.155
H 1.278 -1.709 -0.420
H 0.032 -1.769 0.676

17
C#CC[C@](N)(C#N)OC(F)(F)F conformer 2, 2.2 kJ/mol
C 0.314 -2.852 0.654
C 0.053 -1.912 -0.051
C -0.292 -0.764 -0.881
C -0.660 0.460 -0.029
N -1.694 0.124 0.876
C -1.152 1.546 -0.908
N -1.558 2.378 -1.598
O 0.471 0.969 0.742
C 1.668 1.186 0.161
F 2.362 1.987 0.948
F 1.567 1.752 -1.044
F 2.367 0.060 0.001
H 0.560 -3.689 1.260
H 0.524 -0.518 -1.557
H -1.169 -0.992 -1.486
H -1.404 -0.648 1.463
H -1.956 0.914 1.449

17
C#CC[C@](N)(C#N)OC(F)(F)F conformer 3, 4.2 kJ/mol
C 2.355 -1.312 -1.465
C 1.655 -1.096 -0.510
C 0.810 -0.801 0.641
C 0.049 0.520 0.447
N 0.967 1.575 0.228
C -0.728 0.814 1.671
N -1.299 1.017 2.654
O -0.829 0.421 -0.716
C -2.054 -0.136 -0.634
F -2.065 -1.274 0.066
F -2.942 0.678 -0.068
F -2.460 -0.396 -1.863
H 2.970 -1.522 -2.305
H 0.100 -1.606 0.808
H 1.420 -0.691 1.537
H 0.493 2.453 0.071
H 1.559 1.358 -0.564

17
C#CC[C@](N)(C#N)OC(F)(F)F conformer 4, 5.8 kJ/mol
C 1.672 -2.243 -1.374
C 1.595 -1.111 -0.974
C 1.486 0.246 -0.457
C 0.203 0.485 0.346
N 0.212 1.810 0.858
C 0.129 -0.458 1.482
N 0.104 -1.177 2.385
O -0.855 0.226 -0.619
C -2.104 -0.050 -0.196
F -2.932 0.189 -1.196
F -2.248 -1.316 0.173
F -2.474 0.708 0.847
H 1.739 -3.242 -1.727
H 2.326 0.479 0.195
H 1.482 0.965 -1.278
H -0.597 2.004 1.429
H 0.263 2.483 0.106